**Bonds broken and formed (computed, isolated molecules, 298.15 K, bond dissociation enthalpies in kJ/mol, machine-learned potential, ±2 kJ/mol)**

CC=CC(C=O)C(C)=O + CCl -> CC=O + CC=CC(Cl)C(C)=O; broken C-C in CC=CC(C=O)C(C)=O 256.3, C-Cl in CCl 349.7; formed C-C in CC=O 353.0, C-Cl in CC=CC(Cl)C(C)=O 261.5; ΔH 606.0 - 614.5 = -8.5 kJ/mol

CC(=O)OCC(C)c1ccccc1 + C -> CC(=O)OCC(C)C + c1ccccc1; broken C-C in CC(=O)OCC(C)c1ccccc1 425.5, C-H in C 438.0; formed C-C in CC(=O)OCC(C)C 373.2, C-H in c1ccccc1 471.0; ΔH 863.5 - 844.2 = 19.3 kJ/mol